Computed geometry and vibrations (isolated molecules, Å, at the energy minimum)

CO[C@@H](NN)[C@@H](N)C[C@@H]1CCCCSCC1, C11H25N3OS

41
C11H25N3OS
H 3.300 -0.307 3.774
H 1.540 1.445 3.283
C -4.879 -0.917 -1.361
H 0.887 1.919 -0.393
N -1.683 -0.956 0.914
C 2.412 -0.536 -0.576
H 0.112 1.486 1.115
H -3.185 1.680 -2.721
N -2.444 -0.147 -2.663
C -1.472 -0.197 -0.318
H -4.935 -0.665 -2.420
O -3.774 -0.286 -0.741
H 2.801 -2.224 0.709
N -2.272 1.257 -2.814
H -4.808 -2.004 -1.259
C -2.539 -0.655 -1.310
H -5.770 -0.566 -0.849
H 2.193 -1.139 -1.462
H 0.072 0.108 -1.786
H 3.121 1.759 0.698
S 4.247 -0.567 1.634
H -0.023 -1.529 -1.136
C 2.208 1.887 1.280
H -1.694 1.639 -2.073
C 2.911 -0.120 2.774
H -2.643 -0.827 1.208
H 2.098 -0.826 2.619
C 2.447 1.335 2.680
H 4.147 -1.786 -0.328
H -2.474 -1.748 -1.394
H 2.057 2.965 1.373
C 1.076 -0.150 0.090
C -0.078 -0.469 -0.867
H 2.936 0.352 -0.934
H -1.607 0.880 -0.161
C 3.347 -1.376 0.289
H -1.098 -0.595 1.656
H -1.705 -0.611 -3.169
H 3.210 1.956 3.154
C 1.014 1.322 0.517
H 0.946 -0.787 0.967

Vibrational wavenumbers, cm⁻¹: 32, 38, 60, 87, 91, 106, 134, 145, 175, 186, 192, 230, 256, 258, 267, 284, 302, 318, 335, 349, 356, 402, 433, 455, 480, 508, 545, 594, 650, 663, 707, 751, 776, 787, 824, 855, 875, 882, 904, 928, 946, 960, 979, 997, 1025, 1043, 1050, 1089, 1092, 1108, 1122, 1127, 1147, 1152, 1166, 1187, 1196, 1203, 1216, 1225, 1238, 1264, 1271, 1292, 1295, 1309, 1319, 1325, 1332, 1344, 1357, 1367, 1383, 1394, 1397, 1404, 1409, 1417, 1432, 1463, 1471, 1477, 1480, 1482, 1485, 1492, 1494, 1503, 1504, 1526, 1649, 1691, 2984, 2994, 2999, 3007, 3013, 3014, 3021, 3034, 3035, 3042, 3050, 3060, 3065, 3068, 3074, 3087, 3093, 3093, 3116, 3146, 3459, 3502, 3563, 3573, 3585
Zero-point energy: 976.1 kJ/mol
Entropy at 298.15 K (vibrations below 60 cm^-1 counted as 60): 571.5 J/(mol K)
Rotational constants (GHz): 1.014, 0.190, 0.187

CO[C@@H](NN)[C@H](N)C[C@@H]1CCCCSCC1, C11H25N3OS

41
C11H25N3OS
H 0.802 2.018 -1.434
H -0.712 -0.345 -1.758
C -0.158 1.226 1.300
C 1.323 1.014 1.583
H -1.849 -2.828 -1.829
H 2.541 4.422 1.239
C -0.709 -1.498 0.036
H 0.472 -3.371 1.920
H 1.361 -4.368 0.750
H -0.491 -4.912 -1.841
C 0.379 -4.186 1.198
H 0.812 -0.316 -0.894
H 1.621 4.294 -1.057
C -0.647 1.071 -0.143
H 0.741 5.357 0.021
H 1.491 1.083 2.659
N -0.586 -4.188 -2.546
S 2.488 2.126 0.753
C -0.245 -2.792 -0.628
H -0.849 2.073 -1.999
H -0.455 2.206 1.674
C -0.360 3.625 -0.584
H 0.296 -4.103 -3.033
H 0.055 -5.081 1.721
H -2.424 -2.358 0.713
N -2.165 -1.556 0.152
H 0.846 -2.782 -0.748
O -0.585 -3.911 0.205
N -0.848 -2.942 -1.911
H -0.698 0.509 1.927
H -1.740 1.127 -0.085
H -2.520 -0.733 0.618
C -0.225 2.188 -1.111
C 0.952 4.305 -0.193
H -0.218 -1.468 1.019
H -1.061 3.660 0.256
C -0.274 -0.277 -0.761
H -0.810 4.241 -1.363
H 1.641 0.017 1.272
C 1.716 3.750 1.006
H 1.090 3.702 1.898

Vibrational wavenumbers, cm⁻¹: 28, 39, 58, 75, 97, 111, 149, 163, 170, 190, 209, 227, 232, 274, 277, 290, 305, 325, 340, 344, 375, 387, 416, 466, 490, 541, 560, 580, 649, 684, 696, 743, 800, 803, 817, 842, 881, 889, 911, 928, 940, 964, 977, 989, 1011, 1041, 1044, 1066, 1098, 1117, 1121, 1140, 1143, 1157, 1178, 1185, 1192, 1202, 1213, 1228, 1243, 1257, 1270, 1282, 1291, 1308, 1324, 1330, 1340, 1350, 1364, 1380, 1389, 1392, 1401, 1404, 1407, 1410, 1439, 1466, 1472, 1478, 1482, 1491, 1491, 1501, 1502, 1511, 1517, 1520, 1644, 1675, 2964, 2990, 2994, 3001, 3016, 3017, 3023, 3025, 3036, 3042, 3048, 3056, 3064, 3070, 3075, 3090, 3092, 3094, 3102, 3136, 3458, 3504, 3552, 3568, 3593
Zero-point energy: 976.8 kJ/mol
Entropy at 298.15 K (vibrations below 60 cm^-1 counted as 60): 568.6 J/(mol K)
Rotational constants (GHz): 0.888, 0.213, 0.197